Calculated torsional energies (gas phase, the rest relaxed at each angle, atoms numbered as in the SMILES, hydrogens last, ±0.1 kcal/mol)

**ClCc1cccs1**

| Cl1-C2-C3-C4 angle (degrees) | relative energy (kcal/mol) |
| --- | --- |
| 0 | 1.1 |
| 30 | 1.1 |
| 60 | 0.8 |
| 90 | 0.1 |
| 120 | 0.2 |
| 150 | 1.0 |
| 180 | 1.8 |
| 210 | 1.0 |
| 240 | 0.2 |
| 270 | 0.1 |
| 300 | 0.8 |
| 330 | 1.1 |

**C=C(c1ccc(Cl)cc1)C1CC1**

| C1-C2-C3-C4 angle (degrees) | relative energy (kcal/mol) |
| --- | --- |
| 0 | 0.7 |
| 30 | 0.0 |
| 60 | 1.2 |
| 90 | 2.6 |
| 120 | 1.2 |
| 150 | 0.0 |
| 180 | 0.7 |
| 210 | 0.0 |
| 240 | 1.2 |
| 270 | 2.6 |
| 300 | 1.2 |
| 330 | 0.0 |

**S=CCCCl**

| S1-C2-C3-C4 angle (degrees) | relative energy (kcal/mol) |
| --- | --- |
| 0 | 0.3 |
| 30 | 0.4 |
| 60 | 0.8 |
| 90 | 0.3 |
| 120 | 0.0 |
| 150 | 0.5 |
| 180 | 1.1 |
| 210 | 0.5 |
| 240 | 0.0 |
| 270 | 0.3 |
| 300 | 0.8 |
| 330 | 0.4 |

**C=C(C)C(N)=O**

| C1-C2-C4-N5 angle (degrees) | relative energy (kcal/mol) |
| --- | --- |
| 0 | 0.5 |
| 30 | 0.0 |
| 60 | 1.2 |
| 90 | 3.3 |
| 120 | 3.3 |
| 150 | 1.3 |
| 180 | 0.4 |
| 210 | 1.3 |
| 240 | 3.3 |
| 270 | 3.3 |
| 300 | 1.2 |
| 330 | 0.0 |

**C#CC/C=C/Br**

| C2-C3-C4-C5 angle (degrees) | relative energy (kcal/mol) |
| --- | --- |
| 0 | 0.0 |
| 30 | 1.2 |
| 60 | 2.9 |
| 90 | 1.9 |
| 120 | 0.8 |
| 150 | 1.6 |
| 180 | 2.7 |
| 210 | 1.6 |
| 240 | 0.8 |
| 270 | 1.9 |
| 300 | 2.9 |
| 330 | 1.2 |